# Computed bond lengths and angles (isolated molecules, atoms numbered as in the SMILES, hydrogens last)

## CN[C@@H]1CN[C@H](C(C)C)[C@@H]2CCC[C@@H]21

bond,length (Å)
C1-N2,1.457
N2-C3,1.463
C3-C4,1.529
C4-N5,1.455
N5-C6,1.463
C6-C7,1.531
C7-C8,1.526
C7-C9,1.525
C6-C10,1.535
C10-C11,1.532
C11-C12,1.542
C12-C13,1.550
C13-C14,1.535
C14-C3,1.535
C14-C10,1.540
C1-H15,1.098
C1-H16,1.088
C1-H17,1.088
N2-H18,1.010
C3-H19,1.103
C4-H20,1.093
C4-H21,1.090
N5-H22,1.016
C6-H23,1.099
C7-H24,1.096
C8-H25,1.090
C8-H26,1.089
C8-H27,1.092
C9-H28,1.086
C9-H29,1.090
C9-H30,1.092
C10-H31,1.095
C11-H32,1.089
C11-H33,1.090
C12-H34,1.089
C12-H35,1.090
C13-H36,1.090
C13-H37,1.092
C14-H38,1.093

angle,value (degrees)
C1-N2-C3,112.8
N2-C3-C4,109.0
N2-C3-C14,113.0
C4-C3-C14,108.7
C3-C4-N5,112.9
C4-N5-C6,111.4
N5-C6-C7,110.1
N5-C6-C10,112.7
C7-C6-C10,113.4
C6-C7-C8,111.6
C6-C7-C9,111.1
C8-C7-C9,109.6
C6-C10-C11,116.4
C6-C10-C14,113.3

## CN[C@@H]1CN[C@@H](Cl)[C@@H](N(C)c2cc(O)ccc2OC)C[C@H]1Cl

bond,length (Å)
C1-N2,1.456
N2-C3,1.457
C3-C4,1.541
C4-N5,1.453
N5-C6,1.396
C6-Cl7,1.899
C6-C8,1.536
C8-N9,1.467
N9-C10,1.455
N9-C11,1.412
C11:C12,1.399
C12:C13,1.391
C13-O14,1.366
C13:C15,1.386
C15:C16,1.389
C16:C17,1.386
C17-O18,1.379
O18-C19,1.426
C8-C20,1.527
C20-C21,1.522
C21-Cl22,1.807
C21-C3,1.525
C17:C11,1.407
C1-H23,1.089
C1-H24,1.097
C1-H25,1.087
N2-H26,1.011
C3-H27,1.099
C4-H28,1.094
C4-H29,1.087
N5-H30,1.006
C6-H31,1.086
C8-H32,1.090
C10-H33,1.089
C10-H34,1.086
C10-H35,1.094
C12-H36,1.082
O14-H37,0.959
C15-H38,1.079
C16-H39,1.081
C19-H40,1.086
C19-H41,1.091
C19-H42,1.090
C20-H43,1.090
C20-H44,1.088
C21-H45,1.090

angle,value (degrees)
C1-N2-C3,112.9
N2-C3-C4,106.6
N2-C3-C21,109.6
C4-C3-C21,109.0
C3-C4-N5,118.8
C4-N5-C6,121.8
N5-C6-Cl7,111.9
N5-C6-C8,112.6
Cl7-C6-C8,111.1
C6-C8-N9,112.6
C6-C8-C20,114.9
N9-C8-C20,110.4
C8-N9-C10,116.3
C8-N9-C11,113.9

## CN[C@@H]1CN[C@H](Cl)[C@@H](N(C)c2cc(O)ccc2OC)C[C@@H]1Cl

bond,length (Å)
C1-N2,1.453
N2-C3,1.450
C3-C4,1.531
C4-N5,1.462
N5-C6,1.411
C6-Cl7,1.853
C6-C8,1.530
C8-N9,1.470
N9-C10,1.452
N9-C11,1.414
C11:C12,1.391
C12:C13,1.394
C13-O14,1.370
C13:C15,1.379
C15:C16,1.398
C16:C17,1.384
C17-O18,1.360
O18-C19,1.411
C8-C20,1.538
C20-C21,1.525
C21-Cl22,1.812
C21-C3,1.523
C17:C11,1.417
C1-H23,1.096
C1-H24,1.090
C1-H25,1.088
N2-H26,1.011
C3-H27,1.096
C4-H28,1.088
C4-H29,1.095
N5-H30,1.008
C6-H31,1.084
C8-H32,1.085
C10-H33,1.087
C10-H34,1.097
C10-H35,1.087
C12-H36,1.079
O14-H37,0.959
C15-H38,1.082
C16-H39,1.079
C19-H40,1.085
C19-H41,1.092
C19-H42,1.092
C20-H43,1.092
C20-H44,1.092
C21-H45,1.087

angle,value (degrees)
C1-N2-C3,114.9
N2-C3-C4,115.8
N2-C3-C21,109.3
C4-C3-C21,112.7
C3-C4-N5,110.1
C4-N5-C6,117.7
N5-C6-Cl7,112.1
N5-C6-C8,113.1
Cl7-C6-C8,108.2
C6-C8-N9,110.4
C6-C8-C20,113.4
N9-C8-C20,111.9
C8-N9-C10,114.1
C8-N9-C11,113.8